# Isomers (computed, gas phase, 298.15 K)

## C16H13N5 (±0.9 kcal/mol)

isomer: relative enthalpy (kcal/mol)
c1cc(/N=N/c2ccc3c4c(ccc3c2)CCC4)nnn1: 59.6
CN(c1ccc2c(c1)ncc1ccccc12)c1nnc[nH]1: 0.0

## C11H10N2O2 (±0.2 kcal/mol)

COc1cncc2c(/C=N/O)cccc12: 0.0
COc1cncc2c(/C=N\O)cccc12: 2.0

## C9H16O2 (±0.2 kcal/mol)

CC[C@@H]1CC[C@H](COC)C1=O: 0.7
CC[C@@H]1CC[C@@H](COC)C1=O: 0.0

## C5H11BO (±0.3 kcal/mol)

OCBC1CCC1: 40.5
CCBCC(C)=O: 9.9
OCCBC1CC1: 33.7
C=CBCCOC: 38.2
CCCB[C@@H]1CO1: 42.3
C=CCBCCO: 30.8
CB(C)C[C@@H]1CO1: 26.2
C=CCCBOC: 0.0

## C14H26BN3O4Si (±0.3 kcal/mol)

C#C[C@@]1(N)C[C@H](B(O)OC(=O)CC(=C)NO)CN[C@@H]1[Si](C)(C)C: 6.2
C#C[C@@]1(N)C[C@H](B(O)OC(=O)CC(=C)NO)CN[C@H]1[Si](C)(C)C: 6.2
C#C[C@@]1(N)C[C@@H](B(O)OC(=O)CC(=C)NO)CN[C@H]1[Si](C)(C)C: 5.1
C#C[C@@]1(N)C[C@@H](B(O)OC(=O)CC(=C)NO)CN[C@@H]1[Si](C)(C)C: 0.0

## C5H9NO3S (±0.2 kcal/mol)

CS(=O)(=O)[C@@H](C=O)/C=C/N: 3.2
CS(=O)(=O)[C@@H](C=O)/C=C\N: 0.0